# Proton affinities of Oc1cscc1F, calculated (isolated molecules, 298.15 K, ±0.4 kcal/mol)

ion formed	atom	proton affinity (kcal/mol)
[OH2+]c1cscc1F	O	170.1